Vibrations, calculated (gas phase, harmonic)

**CC(=O)[C@@]1(NCc2ccccc2)SC[C@@H]([N+](=O)[O-])C[C@H]1C(C)(C)C, C18H26N2O3S**

Vibrational wavenumbers, cm⁻¹: 10, 24, 33, 38, 55, 74, 80, 104, 120, 142, 146, 150, 194, 197, 213, 233, 246, 260, 269, 285, 296, 312, 315, 327, 346, 352, 360, 388, 395, 409, 410, 421, 466, 496, 512, 521, 547, 552, 565, 628, 643, 676, 691, 711, 716, 750, 771, 777, 806, 820, 851, 861, 878, 898, 916, 934, 943, 954, 954, 964, 986, 989, 998, 1008, 1011, 1019, 1039, 1044, 1049, 1053, 1078, 1102, 1106, 1130, 1145, 1174, 1182, 1194, 1198, 1225, 1233, 1245, 1248, 1251, 1262, 1279, 1295, 1315, 1334, 1341, 1361, 1377, 1380, 1385, 1391, 1401, 1407, 1409, 1417, 1438, 1470, 1475, 1478, 1485, 1488, 1489, 1493, 1504, 1514, 1515, 1518, 1528, 1532, 1535, 1605, 1634, 1655, 1752, 3010, 3024, 3037, 3038, 3045, 3046, 3061, 3076, 3077, 3097, 3099, 3104, 3106, 3114, 3119, 3139, 3141, 3142, 3143, 3166, 3172, 3174, 3187, 3197, 3208, 3527
Zero-point energy: 1109 kJ/mol
Entropy at 298.15 K (vibrations below 60 cm^-1 counted as 60): 680.8 J/(mol K)
Rotational constants (GHz): 0.365, 0.134, 0.123

**CC(=O)[C@@]1(NCc2ccccc2)SC[C@H]([N+](=O)[O-])C[C@@H]1C(C)(C)C, C18H26N2O3S**

Vibrational wavenumbers, cm⁻¹: 20, 28, 37, 51, 57, 70, 102, 114, 125, 132, 141, 164, 169, 183, 202, 210, 229, 247, 269, 274, 295, 306, 317, 332, 353, 362, 367, 392, 406, 411, 412, 424, 472, 491, 503, 517, 521, 564, 576, 620, 628, 686, 699, 712, 732, 750, 754, 775, 807, 828, 861, 869, 883, 892, 916, 934, 940, 947, 956, 964, 980, 988, 995, 1005, 1008, 1019, 1040, 1045, 1046, 1050, 1073, 1086, 1105, 1113, 1145, 1159, 1172, 1180, 1195, 1205, 1235, 1240, 1252, 1258, 1268, 1281, 1292, 1311, 1333, 1340, 1350, 1366, 1377, 1387, 1389, 1398, 1408, 1410, 1413, 1438, 1469, 1471, 1480, 1482, 1486, 1488, 1490, 1492, 1496, 1506, 1513, 1524, 1530, 1533, 1604, 1633, 1653, 1763, 3028, 3034, 3036, 3040, 3043, 3053, 3063, 3080, 3084, 3097, 3100, 3104, 3111, 3115, 3126, 3130, 3131, 3132, 3150, 3164, 3172, 3176, 3186, 3195, 3207, 3524
Zero-point energy: 1108 kJ/mol
Entropy at 298.15 K (vibrations below 60 cm^-1 counted as 60): 680.2 J/(mol K)
Rotational constants (GHz): 0.289, 0.203, 0.154